## Calculated torsional energies (gas phase, the rest relaxed at each angle, atoms numbered as in the SMILES, hydrogens last, ±0.1 kcal/mol)

### O=C1CC(=O)N(c2cccs2)C(=O)N1

C4-N6-C7-C8 angle (degrees),energy (kcal/mol)
0,2.8
15,2.4
30,1.7
45,0.9
60,0.4
75,0.1
90,0.0
105,0.1
120,0.5
135,0.9
150,1.4
165,2.1
180,2.7
195,2.1
210,1.4
225,0.9
240,0.5
255,0.1
270,0.0
285,0.1
300,0.4
315,0.9
330,1.7
345,2.4

### C=C/C(C)=N/C

C1-C2-C3-C4 angle (degrees),energy (kcal/mol)
0,0.0
15,0.2
30,1.2
45,2.7
60,4.5
75,6.1
90,6.2
105,5.2
120,3.9
135,2.9
150,2.3
165,2.1
180,2.0
195,2.1
210,2.3
225,2.9
240,3.9
255,5.2
270,6.2
285,6.1
300,4.5
315,2.7
330,1.2
345,0.2